Enthalpies of isomers of C15H17N5O3 (computed, isolated molecules, 298.15 K, from a machine-learned potential, ±1.4 kJ/mol)

{"isomer": "O=C(N[C@@]12NCCC[C@@H]1CN2)c1ccnc(Oc2ccon2)c1", "enthalpy_above_the_lowest_of_these_kj_per_mol": 0}
{"isomer": "O=C(N[C@@]12NCCC[C@H]1CN2)c1ccnc(Oc2ccon2)c1", "enthalpy_above_the_lowest_of_these_kj_per_mol": 58}